Reaction enthalpies from bond strengths, calculated (gas phase, 298.15 K, bond dissociation enthalpies in kJ/mol, machine-learned potential, ±3 kJ/mol):

COc1c(C=O)cccc1Cc1ccccc1 + C → COc1c(C)cccc1Cc1ccccc1 + C=O; broken C-C in COc1c(C=O)cccc1Cc1ccccc1 401.5, C-H in C 438.0; formed C-C in COc1c(C)cccc1Cc1ccccc1 423.8, C-H in C=O 368.5; ΔH 839.5 - 792.3 = 47.2 kJ/mol